**Tautomers (computed, isolated molecules, 298.15 K, from a machine-learned potential, ±0.04 eV)**

| tautomer A | tautomer B | ΔH (A to B) (eV) | ΔG (A to B) (eV) |
| --- | --- | --- | --- |
| CN1CCCOC1C(=O)c1csc(Cc2ccccc2)c1 | CN1CCCOC1=C(O)c1csc(Cc2ccccc2)c1 | 0.405 | 0.401 |
| CN1CNC2(NC(=O)CC(CC(F)(F)F)n3cnnn3)CCCC12 | CN1CNC2(N=C(O)CC(CC(F)(F)F)n3cnnn3)CCCC12 | 0.414 | 0.448 |
| CN1CNC2(NC(=O)CC(CC(F)(F)F)n3cnnn3)CCCC12 | CN1CNC2(NC(O)=CC(CC(F)(F)F)n3cnnn3)CCCC12 | 1.057 | 1.089 |
| CNC(=CC1CCCCC(CO)C1)c1ccccc1 | CN=C(CC1CCCCC(CO)C1)c1ccccc1 | -0.081 | -0.064 |
| CNC(=NC1(Cl)CCCCC1)c1cc(F)nc(C(C)=O)n1 | CN=C(NC1(Cl)CCCCC1)c1cc(F)nc(C(C)=O)n1 | 0.090 | 0.100 |
| CNC(=NC1(Cl)CCCCC1)c1cc(F)nc(C(C)=O)n1 | C=C(O)c1nc(F)cc(C(=NC)NC2(Cl)CCCCC2)n1 | 0.301 | 0.335 |
| CNC(=NC1(Cl)CCCCC1)c1cc(F)nc(C(C)=O)n1 | C=C(O)c1nc(F)cc(C(=NC2(Cl)CCCCC2)NC)n1 | 0.325 | 0.356 |
| CNC(=NO)c1ccc(S(N)(=O)=O)c(P(C)C)c1 | CNC(N=O)c1ccc(S(N)(=O)=O)c(P(C)C)c1 | 1.097 | 1.085 |
| CNC(=NO)c1ccc(S(N)(=O)=O)c(P(C)C)c1 | CN=C(NO)c1ccc(S(N)(=O)=O)c(P(C)C)c1 | 0.459 | 0.445 |